Conformers of FC(F)C1C=CCC=C1 (calculated, gas phase, atoms numbered as in the SMILES, hydrogens last, from a machine-learned potential, ±0.1 kcal/mol)

| conformer | shape | ΔE (kcal/mol) |
| --- | --- | --- |
| 1 | F1-C2-C4-C5 59° | 0.00 |
| 2 | F1-C2-C4-C5 173° | 1.25 |